Conformers, computed (isolated molecules, atoms numbered as in the SMILES, hydrogens last, ±0.004 eV)

O=C(c1ncncn1)N1CCCNC1

conformer,shape,ΔE (eV)
1,O1-C2-C3-N4 70°; O1-C2-N9-C10 13°,0.000
2,O1-C2-C3-N4 82°; O1-C2-N9-C10 170°,0.032
3,O1-C2-C3-N4 -109°; O1-C2-N9-C10 -8°,0.120
4,O1-C2-C3-N4 58°; O1-C2-N9-C10 1°,0.233

O=C(c1ncno1)[C@H]1CC[C@@H](CO)C1

conformer,shape,ΔE (eV)
1,O1-C2-C3-N4 -174°; O1-C2-C8-C9 -103°; C10-C11-C12-O13 52°; C11-C12-O13-H24 44°; hydrogen bond O13-H···O1 2.05 Å,0.000
2,O1-C2-C3-N4 -175°; O1-C2-C8-C9 -99°; C10-C11-C12-O13 -61°; C11-C12-O13-H24 177°,0.050
3,O1-C2-C3-N4 -174°; O1-C2-C8-C9 -97°; C10-C11-C12-O13 -64°; C11-C12-O13-H24 -180°,0.051
4,O1-C2-C3-N4 173°; O1-C2-C8-C9 -12°; C10-C11-C12-O13 179°; C11-C12-O13-H24 180°,0.054
5,O1-C2-C3-N4 -175°; O1-C2-C8-C9 -104°; C10-C11-C12-O13 -62°; C11-C12-O13-H24 179°,0.058

O=C(c1ncsn1)N1CCC[C@H]2C[C@H](NO)[C@H]21

conformer,shape,ΔE (eV)
1,O1-C2-C3-N4 -96°; O1-C2-N8-C9 0°; C13-C14-N15-O16 172°; C14-N15-O16-H30 99°; hydrogen bond O16-H···N4 1.96 Å,0.000
2,O1-C2-C3-N4 72°; O1-C2-N8-C9 1°; C13-C14-N15-O16 173°; C14-N15-O16-H30 99°; hydrogen bond O16-H···N7 1.98 Å,0.020
3,O1-C2-C3-N4 84°; O1-C2-N8-C9 3°; C13-C14-N15-O16 -60°; C14-N15-O16-H30 124°,0.051
4,O1-C2-C3-N4 -116°; O1-C2-N8-C9 -165°; C13-C14-N15-O16 -179°; C14-N15-O16-H30 89°; hydrogen bond O16-H···O1 2.00 Å,0.085
5,O1-C2-C3-N4 -59°; O1-C2-N8-C9 -174°; C13-C14-N15-O16 -180°; C14-N15-O16-H30 89°; hydrogen bond O16-H···O1 1.99 Å,0.088

O=C(c1ncsn1)N1CCC[C@H]2C[C@@H](NO)[C@H]21

conformer,shape,ΔE (eV)
1,O1-C2-C3-N4 -45°; O1-C2-N8-C9 150°; C13-C14-N15-O16 -160°; C14-N15-O16-H30 -92°; hydrogen bond O16-H···O1 1.90 Å,0.000
2,O1-C2-C3-N4 -41°; O1-C2-N8-C9 1°; C13-C14-N15-O16 -175°; C14-N15-O16-H30 -120°,0.028
3,O1-C2-C3-N4 129°; O1-C2-N8-C9 -1°; C13-C14-N15-O16 -175°; C14-N15-O16-H30 -119°,0.046
4,O1-C2-C3-N4 -90°; O1-C2-N8-C9 1°; C13-C14-N15-O16 57°; C14-N15-O16-H30 -128°,0.051
5,O1-C2-C3-N4 -50°; O1-C2-N8-C9 173°; C13-C14-N15-O16 -163°; C14-N15-O16-H30 -88°; hydrogen bond O16-H···O1 1.89 Å,0.068

O=C(c1nnc(NO)[nH]1)N(COc1cccnn1)c1c[nH]nn1

conformer,shape,ΔE (eV)
1,O1-C2-C3-N4 -146°; N5-C6-N7-O8 -134°; C6-N7-O8-H25 44°; O1-C2-N10-C11 -164°; C2-N10-C11-O12 102°; hydrogen bond O8-H···N17 1.99 Å,0.000
2,O1-C2-C3-N4 -155°; N5-C6-N7-O8 -151°; C6-N7-O8-H25 -129°; O1-C2-N10-C11 -158°; C2-N10-C11-O12 103°,0.067
3,O1-C2-C3-N4 172°; N5-C6-N7-O8 -147°; C6-N7-O8-H25 -130°; O1-C2-N10-C11 -179°; C2-N10-C11-O12 83°,0.132
4,O1-C2-C3-N4 -149°; N5-C6-N7-O8 2°; C6-N7-O8-H25 -16°; O1-C2-N10-C11 -159°; C2-N10-C11-O12 102°; hydrogen bond O8-H···N5 2.05 Å,0.168

O=C(c1nnc2c(n1)OCCC2)[C@H]1CC[C@@H]2NCN[C@H]2C1

conformer,shape,ΔE (eV)
1,O1-C2-C3-N4 -164°; O1-C2-C13-C14 -106°; C2 on C13 equatorial; N17 on C16 equatorial; N19 on C20 equatorial,0.000
2,O1-C2-C3-N4 172°; O1-C2-C13-C14 -22°; C2 on C13 equatorial; N17 on C16 equatorial; N19 on C20 equatorial,0.009
3,O1-C2-C3-N4 -159°; O1-C2-C13-C14 -107°; C2 on C13 equatorial; N17 on C16 equatorial; N19 on C20 equatorial,0.033
4,O1-C2-C3-N4 28°; O1-C2-C13-C14 -114°; C2 on C13 equatorial; N17 on C16 equatorial; N19 on C20 equatorial,0.047
5,O1-C2-C3-N4 -28°; O1-C2-C13-C14 -10°; C2 on C13 equatorial; N17 on C16 equatorial; N19 on C20 equatorial,0.048